**Bond lengths and angles, calculated (isolated molecules, atoms numbered as in the SMILES, hydrogens last)**

CC(=O)[C@H]1CC[C@H]1C(F)(F)F:

bond: length (Å)
C1-C2: 1.505
C2=O3: 1.211
C2-C4: 1.521
C4-C5: 1.544
C5-C6: 1.543
C6-C7: 1.539
C7-C8: 1.499
C8-F9: 1.344
C8-F10: 1.338
C8-F11: 1.338
C7-C4: 1.562

angle: value (degrees)
C1-C2-O3: 122.1
C1-C2-C4: 116.5
O3-C2-C4: 121.4
C2-C4-C5: 112.7
C2-C4-C7: 114.9
C5-C4-C7: 87.0
C4-C5-C6: 89.1
C5-C6-C7: 87.8
C6-C7-C8: 118.8
C6-C7-C4: 88.7
C8-C7-C4: 121.7
C7-C8-F9: 111.6
C7-C8-F10: 110.7
C7-C8-F11: 113.0

CC(=O)[C@H]1CC[C@@H]1C(F)(F)F:

bond: length (Å)
C1-C2: 1.503
C2=O3: 1.212
C2-C4: 1.512
C4-C5: 1.542
C5-C6: 1.544
C6-C7: 1.541
C7-C8: 1.497
C8-F9: 1.337
C8-F10: 1.343
C8-F11: 1.340
C7-C4: 1.555

angle: value (degrees)
C1-C2-O3: 122.4
C1-C2-C4: 116.9
O3-C2-C4: 120.7
C2-C4-C5: 118.2
C2-C4-C7: 115.4
C5-C4-C7: 87.6
C4-C5-C6: 89.2
C5-C6-C7: 88.0
C6-C7-C8: 118.2
C6-C7-C4: 88.8
C8-C7-C4: 117.7
C7-C8-F9: 111.6
C7-C8-F10: 111.4
C7-C8-F11: 112.3

CC(=O)[C@H]1CC[C@H]1CF:

bond: length (Å)
C1-C2: 1.504
C2=O3: 1.213
C2-C4: 1.510
C4-C5: 1.539
C5-C6: 1.544
C6-C7: 1.547
C7-C8: 1.503
C8-F9: 1.393
C7-C4: 1.566

angle: value (degrees)
C1-C2-O3: 122.3
C1-C2-C4: 116.7
O3-C2-C4: 121.0
C2-C4-C5: 118.1
C2-C4-C7: 116.8
C5-C4-C7: 88.6
C4-C5-C6: 89.2
C5-C6-C7: 89.1
C6-C7-C8: 111.4
C6-C7-C4: 88.1
C8-C7-C4: 114.3
C7-C8-F9: 109.8

CC(=O)[C@H]1CC[C@H]1N:

bond: length (Å)
C1-C2: 1.503
C2=O3: 1.215
C2-C4: 1.509
C4-C5: 1.543
C5-C6: 1.543
C6-C7: 1.545
C7-N8: 1.446
C7-C4: 1.566

angle: value (degrees)
C1-C2-O3: 122.1
C1-C2-C4: 116.1
O3-C2-C4: 121.7
C2-C4-C5: 114.0
C2-C4-C7: 109.9
C5-C4-C7: 87.8
C4-C5-C6: 89.4
C5-C6-C7: 88.6
C6-C7-N8: 122.0
C6-C7-C4: 88.5
N8-C7-C4: 117.4

CC(=O)[C@H]1CC[C@@H]1O:

bond: length (Å)
C1-C2: 1.506
C2=O3: 1.214
C2-C4: 1.502
C4-C5: 1.553
C5-C6: 1.547
C6-C7: 1.530
C7-O8: 1.404
C7-C4: 1.535

angle: value (degrees)
C1-C2-O3: 122.1
C1-C2-C4: 116.8
O3-C2-C4: 121.1
C2-C4-C5: 119.7
C2-C4-C7: 118.3
C5-C4-C7: 87.7
C4-C5-C6: 87.4
C5-C6-C7: 88.1
C6-C7-O8: 115.4
C6-C7-C4: 88.7
O8-C7-C4: 119.0

CC(=O)[C@H]1CC[C@@H]1[S@](C)=O:

bond: length (Å)
C1-C2: 1.505
C2=O3: 1.212
C2-C4: 1.504
C4-C5: 1.557
C5-C6: 1.544
C6-C7: 1.542
C7-S8: 1.800
S8-C9: 1.795
S8=O10: 1.487
C7-C4: 1.535

angle: value (degrees)
C1-C2-O3: 122.3
C1-C2-C4: 116.0
O3-C2-C4: 121.7
C2-C4-C5: 116.0
C2-C4-C7: 117.7
C5-C4-C7: 88.3
C4-C5-C6: 88.5
C5-C6-C7: 88.5
C6-C7-S8: 117.1
C6-C7-C4: 89.4
S8-C7-C4: 113.6
C7-S8-C9: 96.1
C7-S8-O10: 106.1
C9-S8-O10: 106.6